Proton affinities, calculated (isolated molecules, 298.15 K, machine-learned potential, ±2 kJ/mol):

N#Cc1ccc2ccc(Br)cc2n1:

ion formed	atom	proton affinity (kJ/mol)
N#Cc1ccc2ccc(Br)cc2[nH+]1	N	888.7
[NH+]#Cc1ccc2ccc(Br)cc2n1	N	805.2

N#Cc1ccc2ccc(Br)nc2c1:

ion formed	atom	proton affinity (kJ/mol)
N#Cc1ccc2ccc(Br)[nH+]c2c1	N	891.1
[NH+]#Cc1ccc2ccc(Br)nc2c1	N	809.9

N#Cc1ccc2ccc(C(=O)O)cc2n1:

ion formed	atom	proton affinity (kJ/mol)
N#Cc1ccc2ccc(C(=O)O)cc2[nH+]1	N	884.8
N#Cc1ccc2ccc(C(O)=[OH+])cc2n1	O	803.7
[NH+]#Cc1ccc2ccc(C(=O)O)cc2n1	N	802.7

N#Cc1ccc2ccc(C(=O)O)nc2c1:

ion formed	atom	proton affinity (kJ/mol)
N#Cc1ccc2ccc(C(=O)O)[nH+]c2c1	N	899.4
N#Cc1ccc2ccc(C(O)=[OH+])nc2c1	O	830.3
[NH+]#Cc1ccc2ccc(C(=O)O)nc2c1	N	796.6